Calculated isomers (gas phase, 298.15 K)

C7H11Br (±0.4 kcal/mol):

isomer: enthalpy above the lowest of these (kcal/mol)
C#CC[C@@H](Br)CCC: 31.6
CC/C=C/[C@@H]1C[C@H]1Br: 28.9
C=C(C)[C@@H]1CC[C@H]1Br: 20.8
C=C(Br)C1CCCC1: 7.2
CCC1=CCC[C@@H]1Br: 0.0
C=CCC[C@@H](Br)C=C: 21.5
CC(C)CC#CCBr: 31.4
Br[C@@H]1CC[C@H]1C1CC1: 30.1
CC#CCC[C@@H](C)Br: 26.5
C=C[C@@H]1CCC[C@@H]1Br: 6.5
C#C[C@@H](Br)CCCC: 35.2
BrC/C=C/CC1CC1: 28.4

C11H11FO3S (±0.7 kcal/mol):

O=C(O)CCC(=S)OCc1ccc(F)cc1: 3.5
COC(=O)CSC(=O)Cc1ccc(F)cc1: 2.8
CC(=O)OCSC(=O)Cc1ccc(F)cc1: 0.0
O=C(O)CCOC(=S)Cc1ccc(F)cc1: 2.2

C18H14N2O3 (±0.3 kcal/mol):

O=[N+]([O-])c1ccc(/C=C\c2cccc(Oc3ccc[nH]3)c2)cc1: 0.5
O=[N+]([O-])c1ccc(/C=C/c2cccc(Oc3ccc[nH]3)c2)cc1: 0.0

C6H14O2S (±0.4 kcal/mol):

CCCCCS(C)(=O)=O: 0.3
OCCCSCCCO: 5.7
CC[C@@H](C)CS(C)(=O)=O: 0.0